## Reaction enthalpies from bond strengths (calculated, isolated molecules, 298.15 K, bond dissociation enthalpies in kcal/mol, ±0.6 kcal/mol)

O=C(O)CNc1cccc(C(=O)O)c1 + CCl (chloromethane) -> CC(=O)O (acetic acid) + O=C(O)c1cccc(NCCl)c1: ΔH -5.1 kcal/mol
  broken: C-C in O=C(O)CNc1cccc(C(=O)O)c1 83.5, C-Cl in CCl (chloromethane) 83.6
  formed: C-C in CC(=O)O (acetic acid) 93.8, C-Cl in O=C(O)c1cccc(NCCl)c1 78.4